Conformers of CN(C)CO/C=C/c1ccc(C(F)(F)F)cc1 (computed, isolated molecules, atoms numbered as in the SMILES, hydrogens last, from a machine-learned potential, ±0.004 eV)

conformer: shape | relative energy (eV)
- 1: C1-N2-C4-O5 -65°; N2-C4-O5-C6 -178°; C4-O5-C6-C7 -2°; C6-C7-C8-C9 158°; C10-C11-C12-F13 -159° | 0.000
- 2: C1-N2-C4-O5 -61°; N2-C4-O5-C6 -90°; C4-O5-C6-C7 172°; C6-C7-C8-C9 18°; C10-C11-C12-F13 41° | 0.042
- 3: C1-N2-C4-O5 -64°; N2-C4-O5-C6 172°; C4-O5-C6-C7 165°; C6-C7-C8-C9 -21°; C10-C11-C12-F13 72° | 0.063
- 4: C1-N2-C4-O5 171°; N2-C4-O5-C6 -64°; C4-O5-C6-C7 -177°; C6-C7-C8-C9 -164°; C10-C11-C12-F13 70° | 0.073
- 5: C1-N2-C4-O5 171°; N2-C4-O5-C6 -64°; C4-O5-C6-C7 173°; C6-C7-C8-C9 165°; C10-C11-C12-F13 169° | 0.077